**Conformers, calculated (isolated molecules, atoms numbered as in the SMILES, hydrogens last, machine-learned potential, ±0.1 kcal/mol)**

**NCCC(=O)F**

conformer	shape	ΔE (kcal/mol)
1	H7-N1-C2-C3 70°; N1-C2-C3-C4 177°; C2-C3-C4-O5 -2°	0.00
2	H7-N1-C2-C3 -79°; N1-C2-C3-C4 -70°; C2-C3-C4-O5 -27°	0.46
3	H7-N1-C2-C3 -59°; N1-C2-C3-C4 180°; C2-C3-C4-O5 0°	0.54
4	H7-N1-C2-C3 70°; N1-C2-C3-C4 -179°; C2-C3-C4-O5 118°	0.92
5	H7-N1-C2-C3 -74°; N1-C2-C3-C4 75°; C2-C3-C4-O5 159°	1.13

**O=C(F)C[C@H]1CO1**

conformer	shape	ΔE (kcal/mol)
1	O1-C2-C4-C5 -1°; C2-C4-C5-C6 92°	0.00
2	O1-C2-C4-C5 -11°; C2-C4-C5-C6 -151°	0.23
3	O1-C2-C4-C5 132°; C2-C4-C5-C6 -141°	0.85
4	O1-C2-C4-C5 73°; C2-C4-C5-C6 -33°	1.32
5	O1-C2-C4-C5 179°; C2-C4-C5-C6 92°	1.75

**O=C(F)CCF**

conformer	shape	ΔE (kcal/mol)
1	O1-C2-C4-C5 0°; C2-C4-C5-F6 -180°	0.00
2	O1-C2-C4-C5 -15°; C2-C4-C5-F6 -71°	0.16
3	O1-C2-C4-C5 -179°; C2-C4-C5-F6 -180°	1.93

**O=C(F)COc1ccccc1**

conformer	shape	ΔE (kcal/mol)
1	O1-C2-C4-O5 0°; C2-C4-O5-C6 78°; C4-O5-C6-C7 175°	0.00
2	O1-C2-C4-O5 0°; C2-C4-O5-C6 -179°; C4-O5-C6-C7 180°	0.44
3	O1-C2-C4-O5 -158°; C2-C4-O5-C6 69°; C4-O5-C6-C7 1°	0.61
4	O1-C2-C4-O5 164°; C2-C4-O5-C6 178°; C4-O5-C6-C7 2°	1.58

**O=C(F)Cc1ccccc1**

conformer	shape	ΔE (kcal/mol)
1	O1-C2-C4-C5 109°; C2-C4-C5-C6 96°	0.00
2	O1-C2-C4-C5 108°; C2-C4-C5-C6 109°	0.06

**O=C(F)Cc1cccs1**

conformer	shape	ΔE (kcal/mol)
1	O1-C2-C4-C5 1°; C2-C4-C5-C6 102°	0.00
2	O1-C2-C4-C5 112°; C2-C4-C5-C6 97°	0.33
3	O1-C2-C4-C5 113°; C2-C4-C5-C6 -86°	0.34